## Conformers, computed (isolated molecules, atoms numbered as in the SMILES, hydrogens last, machine-learned potential, ±0.1 kcal/mol)

### CN(C)CCCO

| conformer | shape | energy above the lowest (kcal/mol) |
| --- | --- | --- |
| 1 | C1-N2-C4-C5 -73°; N2-C4-C5-C6 -59°; C4-C5-C6-O7 68°; C5-C6-O7-H20 -49°; hydrogen bond O7-H···N2 1.99 Å | 0.00 |
| 2 | C1-N2-C4-C5 67°; N2-C4-C5-C6 43°; C4-C5-C6-O7 44°; C5-C6-O7-H20 -70° | 1.97 |
| 3 | C1-N2-C4-C5 166°; N2-C4-C5-C6 -61°; C4-C5-C6-O7 -64°; C5-C6-O7-H20 170° | 3.51 |
| 4 | C1-N2-C4-C5 -172°; N2-C4-C5-C6 56°; C4-C5-C6-O7 174°; C5-C6-O7-H20 177° | 3.82 |
| 5 | C1-N2-C4-C5 -169°; N2-C4-C5-C6 173°; C4-C5-C6-O7 -60°; C5-C6-O7-H20 -65° | 4.13 |

### CN(C)CCN(C)C

| conformer | shape | energy above the lowest (kcal/mol) |
| --- | --- | --- |
| 1 | C1-N2-C4-C5 180°; N2-C4-C5-N6 47°; C4-C5-N6-C7 180° | 0.00 |
| 2 | C1-N2-C4-C5 70°; N2-C4-C5-N6 168°; C4-C5-N6-C7 -168° | 0.32 |
| 3 | C1-N2-C4-C5 75°; N2-C4-C5-N6 85°; C4-C5-N6-C7 -70° | 0.65 |
| 4 | C1-N2-C4-C5 -49°; N2-C4-C5-N6 -60°; C4-C5-N6-C7 -68° | 1.29 |
| 5 | C1-N2-C4-C5 171°; N2-C4-C5-N6 -172°; C4-C5-N6-C7 66° | 1.70 |

### CN(C)CCOc1ccccc1

| conformer | shape | energy above the lowest (kcal/mol) |
| --- | --- | --- |
| 1 | C1-N2-C4-C5 -173°; N2-C4-C5-O6 -86°; C4-C5-O6-C7 -179°; C5-O6-C7-C8 -1° | 0.00 |
| 2 | C1-N2-C4-C5 -70°; N2-C4-C5-O6 -175°; C4-C5-O6-C7 -179°; C5-O6-C7-C8 178° | 0.08 |
| 3 | C1-N2-C4-C5 -69°; N2-C4-C5-O6 -167°; C4-C5-O6-C7 77°; C5-O6-C7-C8 3° | 0.77 |
| 4 | C1-N2-C4-C5 173°; N2-C4-C5-O6 -63°; C4-C5-O6-C7 -180°; C5-O6-C7-C8 2° | 0.83 |
| 5 | C1-N2-C4-C5 172°; N2-C4-C5-O6 85°; C4-C5-O6-C7 78°; C5-O6-C7-C8 2° | 0.88 |

### CN(C)CC[N+](=O)[O-]

| conformer | shape | energy above the lowest (kcal/mol) |
| --- | --- | --- |
| 1 | C1-N2-C4-C5 166°; N2-C4-C5-N6 -57°; C4-C5-N6-O7 120° | 0.00 |
| 2 | C1-N2-C4-C5 74°; N2-C4-C5-N6 178°; C4-C5-N6-O7 97° | 1.11 |
| 3 | C1-N2-C4-C5 -68°; N2-C4-C5-N6 74°; C4-C5-N6-O7 -129° | 1.50 |
| 4 | C1-N2-C4-C5 -64°; N2-C4-C5-N6 180°; C4-C5-N6-O7 88° | 1.78 |

18
CN(C)CC[N+](=O)[O-] conformer 1, 0.00 kcal/mol
C 0.35 -2.00 0.32
N 0.36 -0.61 -0.10
C 0.46 -0.51 -1.54
C -0.81 0.07 0.41
C -0.69 1.58 0.31
N 0.54 2.03 1.04
O 1.39 2.62 0.40
O 0.60 1.77 2.23
H 1.26 -2.48 -0.03
H 0.33 -2.06 1.40
H -0.51 -2.55 -0.09
H 0.56 0.53 -1.85
H 1.35 -1.04 -1.88
H -0.42 -0.95 -2.05
H -0.93 -0.19 1.46
H -1.74 -0.22 -0.11
H -1.53 2.07 0.80
H -0.58 1.94 -0.71

18
CN(C)CC[N+](=O)[O-] conformer 2, 1.11 kcal/mol
C -0.51 0.48 1.69
N -0.85 -0.23 0.47
C -2.18 0.17 0.03
C 0.11 0.03 -0.58
C 1.41 -0.72 -0.31
N 2.34 -0.44 -1.45
O 3.17 0.45 -1.30
O 2.19 -1.10 -2.46
H -1.26 0.27 2.45
H -0.46 1.57 1.54
H 0.45 0.14 2.08
H -2.90 -0.06 0.82
H -2.46 -0.39 -0.86
H -2.24 1.24 -0.20
H 0.32 1.10 -0.70
H -0.29 -0.34 -1.52
H 1.92 -0.38 0.58
H 1.24 -1.79 -0.29

18
CN(C)CC[N+](=O)[O-] conformer 3, 1.50 kcal/mol
C 1.33 0.06 -1.01
N 1.00 0.43 0.35
C 0.52 1.79 0.43
C 0.14 -0.52 1.03
C -1.30 -0.66 0.53
N -1.39 -1.40 -0.77
O -2.03 -0.88 -1.67
O -0.82 -2.48 -0.84
H 2.14 0.70 -1.36
H 1.67 -0.97 -1.04
H 0.49 0.17 -1.71
H 0.29 2.04 1.47
H 1.31 2.46 0.09
H -0.37 1.98 -0.18
H 0.07 -0.23 2.08
H 0.61 -1.51 0.99
H -1.80 0.29 0.37
H -1.87 -1.27 1.23

18
CN(C)CC[N+](=O)[O-] conformer 4, 1.78 kcal/mol
C 1.88 0.48 -0.14
N 0.81 0.29 0.82
C 0.17 1.54 1.17
C -0.12 -0.75 0.45
C -0.93 -0.46 -0.83
N -1.82 -1.63 -1.06
O -2.92 -1.60 -0.53
O -1.38 -2.55 -1.73
H 1.55 0.94 -1.08
H 2.34 -0.48 -0.36
H 2.64 1.13 0.30
H 0.91 2.21 1.61
H -0.61 1.36 1.91
H -0.27 2.06 0.31
H -0.83 -0.89 1.27
H 0.43 -1.68 0.31
H -0.28 -0.39 -1.70
H -1.57 0.41 -0.73

### CN(C)CCc1ccc(C(F)(F)F)cc1

| conformer | shape | energy above the lowest (kcal/mol) |
| --- | --- | --- |
| 1 | C1-N2-C4-C5 170°; N2-C4-C5-C6 -174°; C4-C5-C6-C7 90°; C8-C9-C10-F11 30° | 0.00 |
| 2 | C1-N2-C4-C5 -170°; N2-C4-C5-C6 173°; C4-C5-C6-C7 87°; C8-C9-C10-F11 54° | 0.02 |
| 3 | C1-N2-C4-C5 -75°; N2-C4-C5-C6 -67°; C4-C5-C6-C7 79°; C8-C9-C10-F11 90° | 0.19 |
| 4 | C1-N2-C4-C5 -64°; N2-C4-C5-C6 180°; C4-C5-C6-C7 88°; C8-C9-C10-F11 -151° | 0.93 |
| 5 | C1-N2-C4-C5 -60°; N2-C4-C5-C6 -61°; C4-C5-C6-C7 175°; C8-C9-C10-F11 31° | 1.02 |

### CN(C)CCc1ccc(F)cc1

| conformer | shape | energy above the lowest (kcal/mol) |
| --- | --- | --- |
| 1 | C1-N2-C4-C5 170°; N2-C4-C5-C6 -174°; C4-C5-C6-C7 90° | 0.00 |
| 2 | C1-N2-C4-C5 74°; N2-C4-C5-C6 67°; C4-C5-C6-C7 99° | 0.34 |
| 3 | C1-N2-C4-C5 -64°; N2-C4-C5-C6 180°; C4-C5-C6-C7 88° | 1.01 |
| 4 | C1-N2-C4-C5 -60°; N2-C4-C5-C6 -60°; C4-C5-C6-C7 174° | 1.20 |
| 5 | C1-N2-C4-C5 77°; N2-C4-C5-C6 -76°; C4-C5-C6-C7 -59° | 1.41 |